Conformers of CC(=O)CCCOc1ccccc1 (calculated, gas phase, atoms numbered as in the SMILES, hydrogens last, ±0.4 kJ/mol)

conformer: shape | relative energy (kJ/mol)
- 1: C1-C2-C4-C5 -169°; C2-C4-C5-C6 69°; C4-C5-C6-O7 60°; C5-C6-O7-C8 -178°; C6-O7-C8-C9 -2° | 0.0
- 2: C1-C2-C4-C5 171°; C2-C4-C5-C6 176°; C4-C5-C6-O7 59°; C5-C6-O7-C8 -179°; C6-O7-C8-C9 -3° | 3.0
- 3: C1-C2-C4-C5 -131°; C2-C4-C5-C6 79°; C4-C5-C6-O7 -57°; C5-C6-O7-C8 176°; C6-O7-C8-C9 -179° | 4.4